# Proton affinities, computed (isolated molecules, 298.15 K, ±0.019 eV)

## N#CCC(O)O

ion formed      atom  proton affinity (eV)
[NH+]#CCC(O)O   N     8.282
N#CCC(O)[OH2+]  O     7.632

## N#CCCC(O)O

ion formed       atom  proton affinity (eV)
[NH+]#CCCC(O)O   N     8.493
N#CCCC(O)[OH2+]  O     8.192

## NC(=O)CC(O)O

ion formed        atom  proton affinity (eV)
NC(=[OH+])CC(O)O  O     9.284

## NC(O)(O)CC1CO1

ion formed           atom  proton affinity (eV)
[NH3+]C(O)(O)CC1CO1  N     9.553

## NCC(O)(O)CB(O)O

ion formed            atom  proton affinity (eV)
[NH3+]CC(O)(O)CB(O)O  N     9.862

## NCCC(O)(O)Br

ion formed         atom  proton affinity (eV)
[NH3+]CCC(O)(O)Br  N     9.417